Enthalpies of isomers, calculated (isolated molecules, 298.15 K)

C12H15N3 (±0.7 kcal/mol)

{"isomer": "CN(C)c1ccc(-c2ccc(N)cc2)[nH]1", "enthalpy_above_the_lowest_of_these_kcal_per_mol": 0.0}
{"isomer": "C=C(C)[C@@](N)(C#N)Cc1ccc(N)cc1", "enthalpy_above_the_lowest_of_these_kcal_per_mol": 4.0}
{"isomer": "C=CCC[C@@](N)(C#N)c1ccc(N)cc1", "enthalpy_above_the_lowest_of_these_kcal_per_mol": 7.1}
{"isomer": "C/N=C(\\Cc1ccc(C#N)cc1)N(C)C", "enthalpy_above_the_lowest_of_these_kcal_per_mol": 12.1}
{"isomer": "N#C[C@@](N)(CC1CC1)c1ccc(N)cc1", "enthalpy_above_the_lowest_of_these_kcal_per_mol": 12.7}
{"isomer": "N#CN1CCN(Cc2ccccc2)CC1", "enthalpy_above_the_lowest_of_these_kcal_per_mol": 13.9}
{"isomer": "N#C[C@@](N)(Cc1ccncc1)C1CCC1", "enthalpy_above_the_lowest_of_these_kcal_per_mol": 16.7}
{"isomer": "[N-]=[N+]=N[C@@H]1CCC[C@@H]1Cc1ccccc1", "enthalpy_above_the_lowest_of_these_kcal_per_mol": 27.3}

C10H18NO3P (±0.2 kcal/mol)

{"isomer": "CC(=O)[C@@]1(P(C)C)CCC[C@H]([N+](=O)[O-])C1", "enthalpy_above_the_lowest_of_these_kcal_per_mol": 0.0}
{"isomer": "CC(=O)[C@@]1(P(C)C)CCC[C@@H]([N+](=O)[O-])C1", "enthalpy_above_the_lowest_of_these_kcal_per_mol": 1.1}

C11H18N3O3PS (±0.8 kcal/mol)

{"isomer": "CP(C)C1(S(=O)(=O)Nc2cnccn2)CCOCC1", "enthalpy_above_the_lowest_of_these_kcal_per_mol": 0.0}
{"isomer": "CP(C)N1C[C@@H](S(=O)(=O)c2cccnn2)CC[C@H]1O", "enthalpy_above_the_lowest_of_these_kcal_per_mol": 12.6}
{"isomer": "CP(C)[C@@H]1CC[C@@H](O)[C@@H](Oc2nnns2)[C@H]2CO[C@H]21", "enthalpy_above_the_lowest_of_these_kcal_per_mol": 44.3}
{"isomer": "CC[P@@](C)N(C)c1c([N+](=O)[O-])ccc(SC)c1NO", "enthalpy_above_the_lowest_of_these_kcal_per_mol": 84.5}

C18H21N3O2 (±0.3 kcal/mol)

{"isomer": "CCOc1cccc(/N=C/[C@@]2(CNc3cccc(N)c3)CO2)c1", "enthalpy_above_the_lowest_of_these_kcal_per_mol": 0.0}
{"isomer": "CCOc1cccc(/N=C\\[C@@]2(CNc3cccc(N)c3)CO2)c1", "enthalpy_above_the_lowest_of_these_kcal_per_mol": 1.4}

C10H14O2S (±0.6 kcal/mol)

{"isomer": "C[C@@H](CS(C)(=O)=O)c1ccccc1", "enthalpy_above_the_lowest_of_these_kcal_per_mol": 0.0}
{"isomer": "CC(C)c1ccccc1S(C)(=O)=O", "enthalpy_above_the_lowest_of_these_kcal_per_mol": 3.4}

C11H19N (±0.2 kcal/mol)

{"isomer": "C=CC(C=C)N/C=C/C(C)(C)C", "enthalpy_above_the_lowest_of_these_kcal_per_mol": 0.0}
{"isomer": "C=CC(C=C)N/C=C\\C(C)(C)C", "enthalpy_above_the_lowest_of_these_kcal_per_mol": 2.0}